Calculated enthalpies of homolysis (gas phase, 298.15 K, ±0.02 eV)

CC(=O)C1CCC(C(C)C)CC1:

bond	radicals formed	enthalpy of homolysis (eV)
C-C	[CH3] + CC(C)C1CCC([C]=O)CC1	3.629
C-C	C[C]=O + CC(C)C1CC[CH]CC1	3.571
C-C	CC(=O)C1CC[CH]CC1 + C[CH]C	3.709
C-C	C[CH]C1CCC(C(C)=O)CC1 + [CH3]	3.763
C-H	[CH2]C(=O)C1CCC(C(C)C)CC1 + [H]	4.157
C-H	CC(=O)[C]1CCC(C(C)C)CC1 + [H]	3.845
C-H	CC(=O)C1[CH]CC(C(C)C)CC1 + [H]	4.291
C-H	CC(=O)C1C[CH]C(C(C)C)CC1 + [H]	4.268
C-H	CC(=O)C1CC[C](C(C)C)CC1 + [H]	4.203
C-H	C[C](C)C1CCC(C(C)=O)CC1 + [H]	4.173
C-H	[CH2]C(C)C1CCC(C(C)=O)CC1 + [H]	4.383

CC(C)(C)C(=CC1CO1)C1CC1:

bond	radicals formed	enthalpy of homolysis (eV)
C-C	[CH3] + C[C](C)C(=CC1CO1)C1CC1	3.105
C-C	C[C](C)C + [C](=CC1CO1)C1CC1	3.902
C-C	[CH]=C(C1CC1)C(C)(C)C + [CH]1CO1	4.542
C-C	CC(C)(C)[C]=CC1CO1 + [CH]1CC1	4.483
C-H	[CH2]C(C)(C)C(=CC1CO1)C1CC1 + [H]	4.431
C-H	CC(C)(C)C(=[C]C1CO1)C1CC1 + [H]	4.637
C-H	CC(C)(C)C(=C[C]1CO1)C1CC1 + [H]	4.032
C-H	CC(C)(C)C(=CC1[CH]O1)C1CC1 + [H]	4.488
C-H	CC(C)(C)C(=CC1CO1)[C]1CC1 + [H]	4.008
C-H	CC(C)(C)C(=CC1CO1)C1[CH]C1 + [H]	4.673

CSC1CCC(C(C)C)C1:

bond	radicals formed	enthalpy of homolysis (eV)
C-S	[CH3] + CC(C)C1CCC([S])C1	3.191
C-S	C[S] + CC(C)C1C[CH]CC1	3.031
C-C	CSC1C[CH]CC1 + C[CH]C	3.662
C-C	C[CH]C1CCC(SC)C1 + [CH3]	3.830
C-H	[CH2]SC1CCC(C(C)C)C1 + [H]	4.058
C-H	CS[C]1CCC(C(C)C)C1 + [H]	3.903
C-H	CSC1[CH]CC(C(C)C)C1 + [H]	4.170
C-H	CSC1C[CH]C(C(C)C)C1 + [H]	4.191
C-H	CSC1CC[C](C(C)C)C1 + [H]	4.143
C-H	CSC1CCC([C](C)C)C1 + [H]	4.208
C-H	[CH2]C(C)C1CCC(SC)C1 + [H]	4.416
C-H	CSC1[CH]C(C(C)C)CC1 + [H]	4.177

FC(F)(F)CC#CCCc1ccccc1:

bond	radicals formed	enthalpy of homolysis (eV)
C-F	[F] + F[C](F)CC#CCCc1ccccc1	5.546
C-C	F[C](F)F + [CH2]C#CCCc1ccccc1	3.838
C-C	[CH2]C(F)(F)F + [C]#CCCc1ccccc1	5.470
C-C	[C]#CCC(F)(F)F + [CH2]Cc1ccccc1	5.514
C-C	[CH2]C#CCC(F)(F)F + [CH2]c1ccccc1	2.930
C-C	[CH2]CC#CCC(F)(F)F + [c]1ccccc1	4.524
C-H	FC(F)(F)[CH]C#CCCc1ccccc1 + [H]	3.948
C-H	FC(F)(F)CC#C[CH]Cc1ccccc1 + [H]	3.904
C-H	FC(F)(F)CC#CC[CH]c1ccccc1 + [H]	3.899
C-H	FC(F)(F)CC#CCCc1[c]cccc1 + [H]	4.894
C-H	FC(F)(F)CC#CCCc1c[c]ccc1 + [H]	4.888
C-H	FC(F)(F)CC#CCCc1cc[c]cc1 + [H]	4.894

O=C(CN[N+](=O)[O-])OCC(F)(F)F:

bond	radicals formed	enthalpy of homolysis (eV)
C-C	O=[C]OCC(F)(F)F + [CH2]N[N+](=O)[O-]	3.800
C-N	[CH2]C(=O)OCC(F)(F)F + [NH][N+](=O)[O-]	3.712
C-O	O=[C]CN[N+](=O)[O-] + [O]CC(F)(F)F	4.363
C-O	[O]C(=O)CN[N+](=O)[O-] + [CH2]C(F)(F)F	3.915
C-C	[CH2]OC(=O)CN[N+](=O)[O-] + F[C](F)F	4.176
C-F	O=C(CN[N+](=O)[O-])OC[C](F)F + [F]	5.490
C-H	O=C([CH]N[N+](=O)[O-])OCC(F)(F)F + [H]	3.764
N-H	O=C(C[N][N+](=O)[O-])OCC(F)(F)F + [H]	4.547
C-H	O=C(CN[N+](=O)[O-])O[CH]C(F)(F)F + [H]	4.379
N-N	[NH]CC(=O)OCC(F)(F)F + O=[N+][O-]	2.150

O=C(NC1OCCc2nnsc21)n1cnnn1:

bond	radicals formed	enthalpy of homolysis (eV)
C-N	O=[C]n1cnnn1 + [NH]C1OCCc2nnsc21	4.565
C-N	[NH]C(=O)n1cnnn1 + [CH]1OCCc2nnsc21	3.709
C-N	O=[C]NC1OCCc2nnsc21 + C1=NN=N[N]1	4.364
N-H	O=C([N]C1OCCc2nnsc21)n1cnnn1 + [H]	4.946
C-H	O=C(N[C]1OCCc2nnsc21)n1cnnn1 + [H]	3.513
C-H	O=C(NC1O[CH]Cc2nnsc21)n1cnnn1 + [H]	4.236
C-H	O=C(NC1OC[CH]c2nnsc21)n1cnnn1 + [H]	3.949
C-H	O=C(NC1OCCc2nnsc21)n1[c]nnn1 + [H]	5.321